Computed geometry and vibrations (gas phase, Å, at the energy minimum)

C=COC/C=C\CCl, C6H9ClO:

Vibrational wavenumbers, cm⁻¹: 24, 29, 74, 146, 227, 254, 325, 363, 486, 554, 606, 701, 716, 803, 833, 913, 966, 984, 990, 1012, 1029, 1041, 1129, 1206, 1241, 1262, 1285, 1294, 1349, 1390, 1446, 1456, 1499, 1526, 1679, 1718, 3017, 3075, 3106, 3162, 3173, 3182, 3186, 3209, 3276
Zero-point energy: 87.1 kcal/mol
Entropy at 298.15 K (vibrations below 60 cm^-1 counted as 60): 400.6 J/(mol K)
Rotational constants (GHz): 3.805, 0.631, 0.572

17
C=COC/C=C\CCl C6H9ClO
C 0.115 -0.381 2.978
C 0.661 0.683 2.387
O 0.473 1.112 1.116
C -0.412 0.325 0.329
C -0.512 0.965 -1.013
C -0.195 0.406 -2.183
C 0.373 -0.956 -2.375
Cl -0.855 -2.056 -3.091
H -0.574 -1.049 2.488
H 0.375 -0.583 4.004
H 1.348 1.336 2.905
H -1.396 0.305 0.808
H -0.046 -0.701 0.279
H -0.894 1.979 -1.013
H -0.360 0.972 -3.091
H 0.700 -1.418 -1.450
H 1.201 -0.940 -3.077

COc1cc(CO)no1, C5H7NO3:

Vibrational wavenumbers, cm⁻¹: 52, 107, 128, 184, 210, 288, 312, 375, 440, 518, 614, 687, 713, 748, 786, 928, 973, 1009, 1012, 1082, 1096, 1174, 1188, 1208, 1239, 1349, 1370, 1417, 1471, 1495, 1504, 1508, 1516, 1558, 1656, 3041, 3056, 3116, 3117, 3181, 3294, 3837
Zero-point energy: 78.0 kcal/mol
Entropy at 298.15 K (vibrations below 60 cm^-1 counted as 60): 386.4 J/(mol K)
Rotational constants (GHz): 3.731, 0.983, 0.813

16
COc1cc(CO)no1 C5H7NO3
C 1.544 0.240 2.520
O 0.755 1.277 1.943
C 0.214 0.949 0.781
C 0.239 -0.162 -0.003
C -0.574 0.223 -1.103
C -0.946 -0.580 -2.306
O -1.602 -1.788 -1.955
N -1.041 1.439 -0.979
O -0.528 1.916 0.240
H 0.933 -0.643 2.704
H 2.374 -0.014 1.860
H 1.920 0.635 3.456
H 0.737 -1.097 0.163
H -1.555 0.041 -2.964
H -0.049 -0.878 -2.846
H -2.421 -1.558 -1.511

C=CCOC(=O)/C=C/C#N, C7H7NO2:

Vibrational wavenumbers, cm⁻¹: 42, 68, 85, 117, 131, 162, 240, 314, 337, 371, 450, 483, 532, 666, 727, 750, 886, 903, 959, 960, 985, 993, 1017, 1025, 1040, 1195, 1207, 1297, 1310, 1316, 1342, 1401, 1465, 1494, 1683, 1696, 1781, 2279, 3081, 3147, 3149, 3185, 3197, 3222, 3243
Zero-point energy: 80.0 kcal/mol
Entropy at 298.15 K (vibrations below 60 cm^-1 counted as 60): 424.1 J/(mol K)
Rotational constants (GHz): 4.961, 0.480, 0.469

17
C=CCOC(=O)/C=C/C#N C7H7NO2
C -3.440 -0.033 -0.788
C -2.255 -0.519 -0.424
C -1.087 -0.555 -1.350
O -0.004 0.277 -0.868
C 0.754 -0.270 0.087
O 0.586 -1.369 0.555
C 1.837 0.660 0.489
C 2.707 0.276 1.428
C 3.777 1.116 1.863
N 4.650 1.785 2.226
H -3.597 0.375 -1.778
H -4.282 -0.037 -0.113
H -2.102 -0.928 0.567
H -1.343 -0.135 -2.318
H -0.706 -1.568 -1.468
H 1.892 1.624 0.006
H 2.613 -0.700 1.884

C=CCOC(=O)/C=C\C#N, C7H7NO2:

Vibrational wavenumbers, cm⁻¹: 24, 63, 114, 124, 159, 188, 259, 273, 301, 428, 458, 562, 575, 595, 718, 760, 839, 898, 950, 965, 966, 1003, 1017, 1032, 1041, 1130, 1219, 1277, 1322, 1334, 1408, 1435, 1466, 1504, 1666, 1706, 1776, 2278, 3053, 3092, 3158, 3171, 3191, 3219, 3266
Zero-point energy: 80.0 kcal/mol
Entropy at 298.15 K (vibrations below 60 cm^-1 counted as 60): 418.1 J/(mol K)
Rotational constants (GHz): 1.577, 1.247, 0.699

17
C=CCOC(=O)/C=C\C#N C7H7NO2
C -1.177 -1.950 1.162
C -0.921 -2.196 -0.119
C -0.262 -1.267 -1.079
O 0.094 -0.042 -0.414
C 0.704 0.845 -1.202
O 0.949 0.670 -2.370
C 1.075 2.106 -0.516
C 0.866 2.449 0.761
C 0.223 1.658 1.762
N -0.280 1.104 2.646
H -0.914 -1.014 1.630
H -1.661 -2.699 1.772
H -1.198 -3.148 -0.557
H -0.920 -1.029 -1.915
H 0.642 -1.710 -1.499
H 1.576 2.808 -1.166
H 1.204 3.416 1.105

FC(F)(F)Nc1nnsn1, C2HF3N4S:

Vibrational wavenumbers, cm⁻¹: 54, 64, 116, 260, 322, 354, 442, 451, 545, 546, 616, 638, 705, 751, 761, 855, 893, 931, 1068, 1169, 1208, 1250, 1310, 1344, 1534, 1598, 3637
Zero-point energy: 33.5 kcal/mol
Entropy at 298.15 K (vibrations below 60 cm^-1 counted as 60): 386.1 J/(mol K)
Rotational constants (GHz): 3.136, 0.678, 0.618

11
FC(F)(F)Nc1nnsn1 C2HF3N4S
F -2.072 -1.866 0.379
C -1.292 -0.833 0.688
F -0.810 -1.008 1.908
F -2.060 0.260 0.722
N -0.267 -0.766 -0.274
C 0.625 0.281 -0.309
N 1.342 0.457 -1.466
N 2.164 1.447 -1.340
S 2.012 2.097 0.167
N 0.856 1.092 0.696
H -0.498 -1.162 -1.170

N[C@@H]1CCC[C@@]2(C=O)[C@@H](C(=O)Nc3cnns3)CC[C@H]12, C13H18N4O2S:

Vibrational wavenumbers, cm⁻¹: 27, 29, 42, 105, 111, 117, 128, 142, 158, 228, 230, 250, 266, 273, 297, 313, 330, 352, 355, 382, 397, 453, 495, 501, 540, 549, 568, 598, 647, 668, 688, 702, 729, 742, 764, 787, 826, 842, 851, 863, 879, 892, 900, 922, 931, 953, 966, 995, 1022, 1040, 1062, 1078, 1092, 1106, 1123, 1132, 1148, 1166, 1167, 1188, 1222, 1230, 1248, 1258, 1266, 1288, 1307, 1309, 1327, 1335, 1340, 1358, 1370, 1379, 1380, 1392, 1402, 1410, 1423, 1430, 1477, 1487, 1492, 1500, 1504, 1516, 1571, 1656, 1740, 1761, 2967, 2984, 3025, 3027, 3031, 3048, 3055, 3057, 3070, 3077, 3089, 3103, 3108, 3130, 3234, 3504, 3588, 3629
Zero-point energy: 196.2 kcal/mol
Entropy at 298.15 K (vibrations below 60 cm^-1 counted as 60): 564.8 J/(mol K)
Rotational constants (GHz): 0.668, 0.178, 0.174

38
N[C@@H]1CCC[C@@]2(C=O)[C@@H](C(=O)Nc3cnns3)CC[C@H]12 C13H18N4O2S
N -0.016 0.915 3.374
C 1.062 0.850 2.384
C 1.134 2.169 1.612
C -0.113 2.439 0.771
C -0.419 1.282 -0.184
C -0.522 -0.016 0.607
C -1.773 -0.001 1.479
O -2.719 0.720 1.267
C -0.659 -1.356 -0.191
C 0.114 -1.256 -1.483
O 1.313 -1.445 -1.578
N -0.627 -0.887 -2.576
C -0.062 -0.642 -3.814
C -0.719 -0.230 -4.946
N 0.091 -0.063 -6.025
N 1.330 -0.324 -5.789
S 1.589 -0.799 -4.196
C -0.071 -2.440 0.747
C 0.646 -1.700 1.898
C 0.774 -0.267 1.392
H 0.002 1.803 3.860
H 0.094 0.196 4.076
H 2.039 0.669 2.849
H 1.300 2.992 2.312
H 2.012 2.128 0.962
H 0.030 3.355 0.197
H -0.974 2.600 1.419
H 0.390 1.193 -0.914
H -1.345 1.483 -0.724
H -1.830 -0.778 2.258
H -1.707 -1.553 -0.431
H -1.610 -0.707 -2.462
H -1.776 -0.038 -5.039
H 0.632 -3.055 0.189
H -0.862 -3.090 1.117
H 1.616 -2.140 2.121
H 0.050 -1.745 2.810
H 1.581 -0.259 0.651